# Conformers, calculated (gas phase, atoms numbered as in the SMILES, hydrogens last, ±0.4 kJ/mol)

## CSc1cc(Cc2ccccc2)n[nH]1

{"conformer": "1", "shape": "C1-S2-C3-C4 89°; C4-C5-C6-C7 -73°; C5-C6-C7-C8 -61°", "relative_energy_kj_per_mol": 0.00}
{"conformer": "2", "shape": "C1-S2-C3-C4 -86°; C4-C5-C6-C7 64°; C5-C6-C7-C8 72°", "relative_energy_kj_per_mol": 0.22}
{"conformer": "3", "shape": "C1-S2-C3-C4 -85°; C4-C5-C6-C7 -69°; C5-C6-C7-C8 123°", "relative_energy_kj_per_mol": 0.46}
{"conformer": "4", "shape": "C1-S2-C3-C4 -91°; C4-C5-C6-C7 -67°; C5-C6-C7-C8 -66°", "relative_energy_kj_per_mol": 0.75}
{"conformer": "5", "shape": "C1-S2-C3-C4 86°; C4-C5-C6-C7 -11°; C5-C6-C7-C8 -84°", "relative_energy_kj_per_mol": 1.69}

## FC(F)(F)C1(S[C@@]23CCCC[C@H]2CCCC3)CCCCC1

{"conformer": "1", "shape": "F1-C2-C5-S6 71°; C2-C5-S6-C7 -90°; C5-S6-C7-C8 61°; C2 on C5 axial; S6 on C5 equatorial; S6 on C7 axial; C16 on C7 equatorial; C13 on C12 equatorial; S6 on C7 axial; C8 on C7 equatorial; C11 on C12 equatorial", "relative_energy_kj_per_mol": 0.00}
{"conformer": "2", "shape": "F1-C2-C5-S6 54°; C2-C5-S6-C7 153°; C5-S6-C7-C8 56°; C2 on C5 axial; S6 on C5 equatorial; S6 on C7 axial; C16 on C7 equatorial; C13 on C12 equatorial; S6 on C7 axial; C8 on C7 equatorial; C11 on C12 equatorial", "relative_energy_kj_per_mol": 5.00}
{"conformer": "3", "shape": "F1-C2-C5-S6 44°; C2-C5-S6-C7 54°; C5-S6-C7-C8 50°", "relative_energy_kj_per_mol": 5.25}
{"conformer": "4", "shape": "F1-C2-C5-S6 -55°; C2-C5-S6-C7 -87°; C5-S6-C7-C8 63°", "relative_energy_kj_per_mol": 10.20}

## FC(F)(F)C1(S[C@@]23CCCC[C@@H]2CCCC3)CCCCC1

{"conformer": "1", "shape": "F1-C2-C5-S6 70°; C2-C5-S6-C7 -54°; C5-S6-C7-C8 80°", "relative_energy_kj_per_mol": 0.00}
{"conformer": "2", "shape": "F1-C2-C5-S6 -78°; C2-C5-S6-C7 55°; C5-S6-C7-C8 49°", "relative_energy_kj_per_mol": 1.31}
{"conformer": "3", "shape": "F1-C2-C5-S6 68°; C2-C5-S6-C7 -90°; C5-S6-C7-C8 52°", "relative_energy_kj_per_mol": 3.81}
{"conformer": "4", "shape": "F1-C2-C5-S6 168°; C2-C5-S6-C7 50°; C5-S6-C7-C8 49°", "relative_energy_kj_per_mol": 4.54}
{"conformer": "5", "shape": "F1-C2-C5-S6 -57°; C2-C5-S6-C7 -88°; C5-S6-C7-C8 60°", "relative_energy_kj_per_mol": 6.30}

## CSCC(=O)CC(C)C

{"conformer": "1", "shape": "C1-S2-C3-C4 68°; S2-C3-C4-O5 -97°; C3-C4-C6-C7 -159°; C4-C6-C7-C8 67°", "relative_energy_kj_per_mol": 0.00}
{"conformer": "2", "shape": "C1-S2-C3-C4 68°; S2-C3-C4-O5 -93°; C3-C4-C6-C7 -177°; C4-C6-C7-C8 165°", "relative_energy_kj_per_mol": 2.82}
{"conformer": "3", "shape": "C1-S2-C3-C4 68°; S2-C3-C4-O5 -96°; C3-C4-C6-C7 -164°; C4-C6-C7-C8 -68°", "relative_energy_kj_per_mol": 6.65}
{"conformer": "4", "shape": "C1-S2-C3-C4 64°; S2-C3-C4-O5 -112°; C3-C4-C6-C7 -109°; C4-C6-C7-C8 169°", "relative_energy_kj_per_mol": 7.24}
{"conformer": "5", "shape": "C1-S2-C3-C4 67°; S2-C3-C4-O5 -98°; C3-C4-C6-C7 101°; C4-C6-C7-C8 -59°", "relative_energy_kj_per_mol": 7.95}

## O=CN1C[C@H]1c1ccncc1

{"conformer": "1", "shape": "O1-C2-N3-C4 113°; C4-C5-C6-C7 -124°", "relative_energy_kj_per_mol": 0.00}
{"conformer": "2", "shape": "O1-C2-N3-C4 41°; C4-C5-C6-C7 -155°", "relative_energy_kj_per_mol": 4.87}
{"conformer": "3", "shape": "O1-C2-N3-C4 -131°; C4-C5-C6-C7 146°", "relative_energy_kj_per_mol": 15.20}

## O=C(N[C@H]1CCCC[C@H]2CNCN[C@H]2C1)c1nnccc1F

{"conformer": "1", "shape": "O1-C2-N3-C4 2°; C2-N3-C4-C5 76°; O1-C2-C16-N17 -173°; C8 on C9 axial; C15 on C14 equatorial", "relative_energy_kj_per_mol": 0.00}
{"conformer": "2", "shape": "O1-C2-N3-C4 -1°; C2-N3-C4-C5 153°; O1-C2-C16-N17 -179°; C8 on C9 axial; C15 on C14 equatorial", "relative_energy_kj_per_mol": 1.85}
{"conformer": "3", "shape": "O1-C2-N3-C4 0°; C2-N3-C4-C5 -71°; O1-C2-C16-N17 179°; C8 on C9 axial; C15 on C14 equatorial", "relative_energy_kj_per_mol": 11.14}
{"conformer": "4", "shape": "O1-C2-N3-C4 1°; C2-N3-C4-C5 163°; O1-C2-C16-N17 -178°; C8 on C9 equatorial; C15 on C14 axial", "relative_energy_kj_per_mol": 11.59}